Tautomeric equilibria (computed, isolated molecules, 298.15 K, ±0.2 to 0.9 kcal/mol)

tautomer A	tautomer B	ΔH (A to B) (kcal/mol)	ΔG (A to B) (kcal/mol)	B at equilibrium (%)
O=C1CC1F	OC1=C(F)C1	24.4	23.7	<1
O=C1CC1F	OC1=CC1F	8.1	8.2	<1
C=C(C)C=CC(C)=O	C=C(C)C=CC(=C)O	10.2	10.8	<1
O=C1CCC(CO)CC1F	OCC1CC=C(O)C(F)C1	7.3	7.4	<1
O=C1CCC(CO)CC1F	OCC1CCC(O)=C(F)C1	6.9	6.9	<1
Cc1nsc(C(=O)Nc2cc(S(N)(=O)=O)ccc2O)n1	CC1=NC(C(=O)N=C2C=C(S(N)(=O)=O)C=CC2=O)SN1	60.2	59.7	<1
Cc1nsc(C(=O)Nc2cc(S(N)(=O)=O)ccc2O)n1	CC1=NSC(C(=O)N=C2C=C(S(N)(=O)=O)C=CC2=O)N1	51.9	52.1	<1
CC#CC1COC1=O	CC#CC1=C(O)OC1	25.8	25.6	<1
CCCNC(=O)NCC(N)=O	CCCNC(=O)NC=C(N)O	20.7	20.9	<1
CCCNC(=O)NCC(N)=O	CCCNC(=O)NCC(=N)O	14.6	14.4	<1
CCCNC(=O)NCC(N)=O	CCCNC(O)=NCC(=N)O	27.8	27.3	<1
CCCNC(=O)NCC(N)=O	CCCN=C(O)NCC(N)=O	17.0	16.8	<1
CC(C)CNc1cccc(C(N)=O)c1	CC(C)CNc1cccc(C(=N)O)c1	11.6	11.9	<1
COc1ccc(CC(N)=S)cc1	COc1ccc(C=C(N)S)cc1	12.1	11.9	<1
COc1ccc(CC(N)=S)cc1	COc1ccc(CC(=N)S)cc1	8.8	8.5	<1